## Conformers (calculated, isolated molecules, atoms numbered as in the SMILES, hydrogens last, ±0.004 eV)

### CO[C@@H]1CCC[C@H](CO)C1

conformer: shape, relative energy (eV)
1: C1-O2-C3-C4 -165°; C6-C7-C8-O9 175°; C7-C8-O9-H24 178°; O2 on C3 equatorial; C8 on C7 equatorial, 0.000
2: C1-O2-C3-C4 -165°; C6-C7-C8-O9 62°; C7-C8-O9-H24 -180°; O2 on C3 equatorial; C8 on C7 equatorial, 0.004
3: C1-O2-C3-C4 -75°; C6-C7-C8-O9 63°; C7-C8-O9-H24 -69°; O2 on C3 equatorial; C8 on C7 equatorial, 0.006
4: C1-O2-C3-C4 -162°; C6-C7-C8-O9 59°; C7-C8-O9-H24 66°; O2 on C3 equatorial; C8 on C7 equatorial, 0.011
5: C1-O2-C3-C4 -76°; C6-C7-C8-O9 174°; C7-C8-O9-H24 177°; O2 on C3 equatorial; C8 on C7 equatorial, 0.012

### O=C(Nc1cccnc1)c1ccc(Br)nc1

1: O1-C2-N3-C4 -1°; C2-N3-C4-C5 -9°; O1-C2-C10-C11 151°, 0.000
2: O1-C2-N3-C4 0°; C2-N3-C4-C5 -168°; O1-C2-C10-C11 23°, 0.021
3: O1-C2-N3-C4 -1°; C2-N3-C4-C5 173°; O1-C2-C10-C11 152°, 0.062
4: O1-C2-N3-C4 161°; C2-N3-C4-C5 -37°; O1-C2-C10-C11 -33°, 0.124
5: O1-C2-N3-C4 161°; C2-N3-C4-C5 -38°; O1-C2-C10-C11 140°, 0.133